Relaxed molecules: computed positions (Å); atoms in the order of the SMILES, hydrogens last

16
C7H7NO
N 1.563 0.620 -3.431
C 0.473 0.630 -3.050
C -0.895 0.634 -2.534
C -0.977 0.319 -1.068
C 0.067 0.056 -0.273
C -0.091 -0.241 1.136
C 0.927 -0.510 1.971
C 0.667 -0.803 3.382
O 1.528 -1.057 4.194
H -1.335 1.612 -2.733
H -1.479 -0.090 -3.106
H -1.980 0.313 -0.656
H 1.073 0.061 -0.677
H -1.102 -0.246 1.532
H 1.958 -0.522 1.640
H -0.399 -0.777 3.675

SMILES: N#CC/C=C/C=C/C=O


16
C6H8F2
F -3.042 0.321 -0.207
C -2.205 -0.525 -0.930
C -0.811 -0.375 -0.453
C 0.356 -0.096 -1.050
C 1.155 -0.192 0.234
C 1.789 1.082 0.715
F 2.845 1.429 -0.121
C -0.207 -0.523 0.928
H -2.571 -1.541 -0.777
H -2.289 -0.262 -1.984
H 0.642 0.120 -2.069
H 1.878 -1.007 0.265
H 1.071 1.904 0.698
H 2.192 0.970 1.723
H -0.539 0.213 1.661
H -0.263 -1.519 1.367

SMILES: FCC1=C[C@@H](CF)C1


19
C5H10N2O2
C -0.789 -2.192 -0.512
C -0.312 -0.937 0.194
C -1.332 0.203 0.220
C -0.492 1.422 0.570
N 0.741 1.131 -0.160
N 1.840 1.874 0.128
O 2.921 1.453 -0.264
O 1.650 2.924 0.731
C 0.909 -0.292 -0.467
H -1.061 -1.967 -1.544
H -1.664 -2.608 -0.015
H -0.015 -2.959 -0.528
H -0.049 -1.177 1.228
H -2.137 0.037 0.934
H -1.772 0.325 -0.771
H -0.914 2.366 0.241
H -0.288 1.489 1.641
H 1.860 -0.649 -0.078
H 0.905 -0.441 -1.547

SMILES: C[C@@H]1CCN([N+](=O)[O-])C1


24
C11H11NO
C -4.190 0.944 2.337
C -3.724 0.688 0.926
O -4.364 1.032 -0.047
N -2.518 0.047 0.818
C -1.946 -0.244 -0.427
C -0.795 -0.853 -0.573
C 0.363 -1.452 -0.727
C 1.665 -0.771 -0.812
C 1.770 0.624 -0.794
C 3.012 1.235 -0.868
C 4.170 0.465 -0.962
C 4.075 -0.920 -0.984
C 2.829 -1.533 -0.911
H -5.211 0.584 2.432
H -4.198 2.018 2.507
H -3.565 0.467 3.088
H -2.021 -0.219 1.649
H -2.549 0.081 -1.264
H 0.386 -2.536 -0.796
H 0.870 1.220 -0.726
H 3.080 2.313 -0.855
H 5.137 0.945 -1.019
H 4.968 -1.524 -1.059
H 2.756 -2.613 -0.929

SMILES: CC(=O)NC=C=Cc1ccccc1


18
C9H8O
C 2.832 2.757 0.468
C 1.846 2.068 0.364
C 0.679 1.248 0.244
C -0.592 1.826 0.227
C -1.717 1.020 0.103
C -1.585 -0.358 0.000
C -0.320 -0.948 0.016
C -0.182 -2.444 -0.091
O -0.994 -3.001 -1.111
C 0.804 -0.141 0.134
H 3.698 3.363 0.561
H -0.688 2.899 0.306
H -2.699 1.471 0.089
H -2.459 -0.988 -0.102
H -0.515 -2.919 0.831
H 0.870 -2.705 -0.238
H -0.769 -2.568 -1.937
H 1.792 -0.582 0.137

SMILES: C#Cc1cccc(CO)c1


16
C5H10O
C -1.257 -0.964 1.864
C -1.072 -1.151 0.361
C -0.217 -0.081 -0.248
C 0.955 -0.360 -0.824
O 1.833 0.501 -1.396
C 1.460 1.863 -1.367
H -0.295 -0.990 2.374
H -1.721 -0.002 2.081
H -1.891 -1.744 2.284
H -0.624 -2.126 0.161
H -2.053 -1.155 -0.120
H -0.576 0.939 -0.185
H 1.326 -1.374 -0.888
H 2.257 2.408 -1.861
H 1.353 2.215 -0.339
H 0.520 2.022 -1.898

SMILES: CC/C=C/OC


27
C11H9F3O4
O -0.634 1.005 0.910
C -0.409 0.235 0.017
C 0.324 -1.046 0.138
C 0.870 -1.376 1.305
C 1.629 -2.640 1.527
O 1.821 -3.301 0.331
O 2.892 -2.240 2.111
C 3.442 -3.140 2.934
F 2.742 -3.303 4.061
F 3.530 -4.361 2.371
F 4.656 -2.743 3.252
O -0.790 0.424 -1.274
C -1.466 1.608 -1.569
C -2.741 1.835 -1.074
C -3.403 2.999 -1.444
C -2.794 3.914 -2.297
C -1.517 3.665 -2.785
C -0.843 2.505 -2.420
H 0.410 -1.674 -0.735
H 0.771 -0.715 2.157
H 1.116 -3.269 2.260
H 2.194 -4.166 0.513
H -3.196 1.117 -0.410
H -4.396 3.190 -1.064
H -3.316 4.817 -2.580
H -1.042 4.371 -3.450
H 0.149 2.289 -2.786

SMILES: O=C(/C=C/[C@@H](O)OC(F)(F)F)Oc1ccccc1


18
C5H9NO2Si
C 0.149 -0.728 1.987
C 0.204 -0.658 0.467
C 1.644 -0.592 -0.021
O 2.535 -1.360 0.236
N 1.762 0.524 -0.829
C 0.608 1.282 -0.940
O 0.513 2.303 -1.574
C -0.470 0.586 -0.140
Si -1.961 0.194 -1.224
H -0.882 -0.814 2.325
H 0.710 -1.588 2.345
H 0.581 0.172 2.425
H -0.210 -1.585 0.058
H 2.626 0.786 -1.277
H -0.797 1.282 0.636
H -1.495 -0.613 -2.369
H -2.622 1.422 -1.691
H -2.895 -0.613 -0.413

SMILES: C[C@@H]1C(=O)NC(=O)[C@H]1[SiH3]